Bonds broken and formed, computed (gas phase, 298.15 K, bond dissociation enthalpies in kcal/mol, machine-learned potential, ±0.5 kcal/mol)

C=CCC=NCC#N + hydrogen chloride (Cl) -> N#CCCl + C=CCC=N; broken C-N in C=CCC=NCC#N 65.2, Cl-H in hydrogen chloride (Cl) 103.0; formed C-Cl in N#CCCl 71.1, N-H in C=CCC=N 89.8; ΔH 168.2 - 160.9 = 7.3 kcal/mol